Conformers (computed, isolated molecules, atoms numbered as in the SMILES, hydrogens last, machine-learned potential, ±0.4 kJ/mol)

N#C[C@H](CO)Cc1ccncc1

conformer: shape, relative energy (kJ/mol)
1: C2-C3-C4-O5 -65°; C3-C4-O5-H16 71°; C2-C3-C6-C7 -176°; C3-C6-C7-C8 -94°, 0.00
2: C2-C3-C4-O5 177°; C3-C4-O5-H16 -178°; C2-C3-C6-C7 67°; C3-C6-C7-C8 -81°, 2.27
3: C2-C3-C4-O5 -62°; C3-C4-O5-H16 71°; C2-C3-C6-C7 -64°; C3-C6-C7-C8 -90°, 2.64
4: C2-C3-C4-O5 -180°; C3-C4-O5-H16 -82°; C2-C3-C6-C7 65°; C3-C6-C7-C8 -85°, 4.47
5: C2-C3-C4-O5 174°; C3-C4-O5-H16 -179°; C2-C3-C6-C7 -67°; C3-C6-C7-C8 90°, 4.77

N#C[C@H](CO)c1ccncc1

1: C2-C3-C4-O5 61°; C3-C4-O5-H15 -72°; C2-C3-C6-C7 -157°, 0.00
2: C2-C3-C4-O5 175°; C3-C4-O5-H15 71°; C2-C3-C6-C7 -150°, 1.16
3: C2-C3-C4-O5 170°; C3-C4-O5-H15 170°; C2-C3-C6-C7 -152°, 5.62
4: C2-C3-C4-O5 65°; C3-C4-O5-H15 -158°; C2-C3-C6-C7 -158°, 6.67
5: C2-C3-C4-O5 -64°; C3-C4-O5-H15 169°; C2-C3-C6-C7 -151°, 9.25

N#C[C@H](COC(F)(F)F)C(=O)O

1: C2-C3-C4-O5 171°; C3-C4-O5-C6 175°; C4-O5-C6-F7 180°; C2-C3-C10-O11 92°; C3-C10-O12-H16 178°, 0.00
2: C2-C3-C4-O5 -62°; C3-C4-O5-C6 -177°; C4-O5-C6-F7 -59°; C2-C3-C10-O11 168°; C3-C10-O12-H16 -179°, 2.20
3: C2-C3-C4-O5 60°; C3-C4-O5-C6 99°; C4-O5-C6-F7 64°; C2-C3-C10-O11 123°; C3-C10-O12-H16 180°, 3.18
4: C2-C3-C4-O5 -176°; C3-C4-O5-C6 -99°; C4-O5-C6-F7 -65°; C2-C3-C10-O11 -112°; C3-C10-O12-H16 -180°, 3.61
5: C2-C3-C4-O5 -67°; C3-C4-O5-C6 179°; C4-O5-C6-F7 60°; C2-C3-C10-O11 -5°; C3-C10-O12-H16 180°, 4.48

N#C[C@H](COC(F)(F)F)C1CC1

1: C2-C3-C4-O5 173°; C3-C4-O5-C6 175°; C4-O5-C6-F7 -61°; C2-C3-C10-C11 39°, 0.00
2: C2-C3-C4-O5 178°; C3-C4-O5-C6 -103°; C4-O5-C6-F7 175°; C2-C3-C10-C11 37°, 2.12
3: C2-C3-C4-O5 65°; C3-C4-O5-C6 -173°; C4-O5-C6-F7 -178°; C2-C3-C10-C11 40°, 2.26
4: C2-C3-C4-O5 -65°; C3-C4-O5-C6 -180°; C4-O5-C6-F7 -60°; C2-C3-C10-C11 -153°, 3.49
5: C2-C3-C4-O5 -64°; C3-C4-O5-C6 -179°; C4-O5-C6-F7 -60°; C2-C3-C10-C11 -35°, 5.05

N#C[C@H](COC(F)(F)F)[N+](=O)[O-]

1: C2-C3-C4-O5 177°; C3-C4-O5-C6 174°; C4-O5-C6-F7 59°; C2-C3-N10-O11 -106°, 0.00
2: C2-C3-C4-O5 -179°; C3-C4-O5-C6 -97°; C4-O5-C6-F7 -63°; C2-C3-N10-O11 70°, 0.83
3: C2-C3-C4-O5 -60°; C3-C4-O5-C6 -179°; C4-O5-C6-F7 -179°; C2-C3-N10-O11 177°, 2.32
4: C2-C3-C4-O5 68°; C3-C4-O5-C6 -174°; C4-O5-C6-F7 -59°; C2-C3-N10-O11 70°, 6.79
5: C2-C3-C4-O5 59°; C3-C4-O5-C6 96°; C4-O5-C6-F7 -58°; C2-C3-N10-O11 46°, 6.92

N#C[C@H](COC(F)(F)F)c1cccs1

1: C2-C3-C4-O5 65°; C3-C4-O5-C6 -168°; C4-O5-C6-F7 64°; C2-C3-C10-C11 17°, 0.00
2: C2-C3-C4-O5 61°; C3-C4-O5-C6 102°; C4-O5-C6-F7 -55°; C2-C3-C10-C11 21°, 0.99
3: C2-C3-C4-O5 172°; C3-C4-O5-C6 171°; C4-O5-C6-F7 -62°; C2-C3-C10-C11 -127°, 2.35
4: C2-C3-C4-O5 180°; C3-C4-O5-C6 -96°; C4-O5-C6-F7 57°; C2-C3-C10-C11 -138°, 3.59
5: C2-C3-C4-O5 -61°; C3-C4-O5-C6 -175°; C4-O5-C6-F7 -179°; C2-C3-C10-C11 -129°, 5.21